Computed reaction enthalpies from bond strengths (gas phase, 298.15 K, bond dissociation enthalpies in kcal/mol, ±0.4 kcal/mol)

[N-]=[N+]=CO + Br (hydrogen bromide) -> [N-]=[N+]=CBr + O (water): ΔH -6.9 kcal/mol
  broken: C-O in [N-]=[N+]=CO 84.5, Br-H in Br (hydrogen bromide) 87.2
  formed: C-Br in [N-]=[N+]=CBr 60.0, O-H in O (water) 118.6

O=CC(=O)F + C (methane) -> CF (fluoromethane) + O=CC=O (glyoxal): ΔH 21.8 kcal/mol
  broken: F-C in O=CC(=O)F 115.0, C-H in C (methane) 104.7
  formed: F-C in CF (fluoromethane) 110.3, C-H in O=CC=O (glyoxal) 87.6